Calculated geometry (isolated molecules, Å, at the energy minimum)

22
C10H5ClN6
N 3.2202 0.9497 -1.7581
N -3.1060 -1.6183 2.6027
N -1.8196 -2.8231 3.9725
N -1.0206 -2.2651 3.1138
Cl 1.9348 2.8282 -3.9974
C 3.3411 0.1484 -0.7350
C 1.1318 1.9701 -2.7455
H -3.9529 -2.7242 4.1857
C 1.1753 0.4990 -0.8371
C -1.3121 -0.8186 1.2723
C -0.9082 1.3398 -1.5932
C -0.2457 2.0381 -2.6090
C -0.2133 0.5505 -0.6798
C 1.8621 1.1887 -1.8467
H -1.9828 1.4121 -1.5131
C -3.0734 -2.4221 3.6490
H 2.0105 -0.7596 0.6606
C -0.8430 -0.1775 0.3664
N -1.8087 -1.5459 2.2996
N 2.1498 -0.1623 -0.1351
H 4.2730 -0.2494 -0.3706
H -0.8124 2.6414 -3.3019
SMILES: Clc1ccc(C#Cn2ncnn2)c2[nH]cnc12

32
C14H11ClN4OS
C -0.1149 -1.8319 -0.8530
C 1.8213 1.4802 -0.0898
C -2.3449 0.5023 -2.6121
N -2.0127 0.2551 -3.8538
H 1.3523 2.4396 -0.2615
H -2.8116 0.8202 0.1028
C -1.6448 -0.3593 2.2829
C 2.2519 0.7047 -1.1518
C 2.0039 1.0111 1.2120
H -2.5062 0.3022 2.4153
C 2.8645 -0.5114 -0.8516
C -2.0603 0.0835 -0.1557
C -0.7894 -1.1056 -1.8597
H -3.1095 1.2571 -2.4662
N -0.4704 -1.3416 -3.1712
C -0.4168 -1.5796 0.4591
C -0.2723 1.5340 2.5697
H 2.7785 -0.6149 2.3783
C 2.6251 -0.2215 1.3822
S 1.4782 1.9360 2.6234
Cl 3.4028 -1.5065 -2.1576
H 0.6295 -2.5592 -1.1448
N -1.0533 -0.6893 -4.1142
N 3.0568 -0.9780 0.3667
O -0.4884 0.1835 2.9113
H 0.1026 -2.1099 1.2463
H 2.1309 1.0162 -2.1780
C -1.7561 -0.1564 -1.5139
H -0.7563 2.1999 3.2884
C -1.3976 -0.6175 0.8215
H -0.6485 1.7483 1.5670
H -1.8442 -1.2913 2.8079
SMILES: Clc1ccc(SCOCc2ccc3nnncc3c2)cn1

28
C14H10ClN3
Cl -2.2605 0.3462 -4.5742
H 0.9099 -0.1773 2.7113
H -1.7158 0.5281 -1.8438
H -3.0785 2.5537 3.3979
N -1.8989 1.5545 2.0543
C 0.1456 -0.8547 -4.3114
C -0.9035 -0.1941 -3.6477
N 1.3759 -0.6825 0.5859
H 0.0878 -1.0050 -5.3791
C -0.2867 0.8449 4.1945
C 1.2857 -1.1022 -2.1861
C 0.0413 0.4216 2.9164
C -2.1871 1.9489 3.2939
H 0.3459 0.5632 5.0245
C -0.8734 0.0237 -2.2937
H 2.0311 -1.8164 -4.0776
N -0.6384 0.4625 0.5332
H -1.6983 1.9691 5.3852
C 2.3644 -1.3479 -0.0682
H 3.1714 -1.6983 0.5607
C 2.3774 -1.5708 -1.4118
C 0.2324 -0.4228 -1.5358
C -0.8058 0.8060 1.8726
C -1.4185 1.6237 4.4017
C 1.2181 -1.3012 -3.5845
C 0.3580 -0.2295 -0.1079
H 3.1934 -2.0995 -1.8825
H -1.3729 0.8561 -0.0277
SMILES: Clc1ccc2ccnc(Nc3ccccn3)c2c1